Geometry, computed (isolated molecules, Å, at the energy minimum)

11
C2H5N3O
C -0.508 0.411 0.083
H -1.647 0.328 -1.478
N 0.320 -2.763 -0.216
C 0.942 0.738 0.340
N -0.897 -0.913 0.617
N -0.224 -1.841 0.151
H 1.163 1.734 -0.034
H 1.581 0.025 -0.179
H -1.166 1.097 0.615
O -0.716 0.487 -1.305
H 1.151 0.698 1.406

Structure: C[C@@H](O)N=[N+]=[N-]

18
C6H9NOS
N 1.181 -0.027 -0.187
H 0.500 -0.592 -2.107
H -1.572 -1.403 1.180
H -0.877 1.673 -0.585
S 2.830 -0.363 -0.332
H 0.396 -1.983 -0.033
H 0.932 -1.233 1.491
H -1.128 2.256 3.213
C -1.049 0.547 1.726
H 2.783 -1.489 -1.085
H 1.081 1.080 -1.947
C 0.438 -1.046 0.541
C 0.521 0.290 -1.450
C -1.091 1.455 2.517
C -0.995 -0.572 0.774
O -1.618 -0.252 -0.459
C -0.894 0.746 -1.165
H -1.437 0.912 -2.092

Structure: C#C[C@@H]1CN(S)CCO1

24
C10H10FNO2
C -3.010 0.891 -0.288
H -2.719 -1.300 -0.565
C 0.798 -1.593 1.271
H -0.039 1.272 -1.168
F -2.423 1.714 0.624
C 0.188 0.464 -0.486
H -4.027 0.671 0.032
C 3.986 0.128 1.224
N -2.298 0.151 -2.083
H 4.220 0.137 0.158
H 3.678 1.126 1.538
C -2.899 1.338 -1.763
C 1.774 -0.653 0.939
C -0.469 -1.496 0.722
O 2.988 -0.830 1.520
O -3.208 2.306 -2.399
C -0.793 -0.466 -0.164
H -1.939 -0.197 -2.956
H -1.218 -2.232 0.983
H 4.865 -0.174 1.784
H 1.055 -2.389 1.954
C -2.182 -0.363 -0.715
H 2.205 1.119 -0.217
C 1.468 0.380 0.055

Structure: COc1ccc([C@@H]2NC(=O)[C@@H]2F)cc1

24
C10H10FNO2
N 0.469 -3.138 0.004
C 0.649 1.736 -0.335
H 2.137 0.472 0.543
H 0.653 -3.463 -0.930
C -0.434 4.106 -1.326
C -1.441 0.655 -0.870
C 0.347 -0.626 0.134
O -1.216 2.927 -1.343
H -2.440 0.729 -1.274
H -0.751 -2.006 2.228
H -1.060 4.886 -1.746
H 1.287 2.604 -0.312
C 0.173 -2.509 1.950
C -0.018 -3.788 1.105
H 0.464 3.993 -1.935
C -0.948 -0.542 -0.388
C 0.873 -1.908 0.698
H 1.949 -1.848 0.867
O -0.419 -4.901 1.300
H -1.571 -1.427 -0.422
H -0.151 4.376 -0.307
F 0.962 -2.650 3.054
C 1.130 0.519 0.149
C -0.643 1.803 -0.845

Structure: COc1ccc([C@@H]2NC(=O)[C@H]2F)cc1

22
C7H8N2O4S
O 0.811 -3.938 -0.705
C 2.729 -2.604 -1.846
H -3.520 3.429 0.792
O -2.127 2.033 1.440
N 1.031 -0.415 -1.075
C 0.320 0.696 -0.866
H -2.224 4.072 1.816
C -2.890 3.230 1.654
H 3.305 -3.517 -1.978
O -1.219 3.024 -0.362
H -3.490 3.036 2.535
C 0.834 -1.384 -0.191
H 2.076 -2.431 -2.695
S 1.761 -2.911 -0.408
C -1.321 2.077 0.376
H 0.448 1.514 -1.561
C -0.673 -0.281 1.056
C -0.559 0.814 0.202
H -1.339 -0.259 1.907
O 2.637 -3.032 0.716
H 3.382 -1.756 -1.671
N 0.028 -1.396 0.863

Structure: COC(=O)c1cnc(S(C)(=O)=O)nc1

26
C10H13NOS
O -2.258 1.628 -1.928
H 1.659 1.065 -0.243
N -1.310 1.845 -0.920
H -0.021 -1.245 3.506
H -0.673 -2.478 -4.473
C -0.048 -0.169 3.341
C -0.353 -1.863 -3.649
H 1.395 1.373 2.773
C -0.871 0.184 2.082
H 0.520 2.136 0.566
C 1.214 0.313 2.593
H 0.590 -0.899 0.898
H 1.707 -0.903 -1.224
H -0.307 0.327 4.274
H -2.878 2.345 -1.785
H -1.687 -0.474 1.794
C 0.646 1.133 0.157
C 0.441 0.117 1.269
C 0.879 -0.986 -1.911
C 0.797 -1.975 -2.916
H -1.239 1.210 2.120
H 1.549 -2.728 -3.088
C -0.363 0.974 -0.949
C -0.204 -0.130 -1.890
H 2.142 -0.237 2.734
S -1.327 -0.564 -3.132

Structure: O/N=C(/CC1CCC1)c1cccs1